Calculated bonds broken and formed (isolated molecules, 298.15 K, bond dissociation enthalpies in kJ/mol, ±1.8 kJ/mol)

O=C(Cl)C1CC1 + S (hydrogen sulfide) → O=C(S)C1CC1 + Cl (hydrogen chloride)
Broken: C-Cl in O=C(Cl)C1CC1 353, S-H in S (hydrogen sulfide) 380
Formed: C-S in O=C(S)C1CC1 314, Cl-H in Cl (hydrogen chloride) 431
ΔH = 733 - 745 = -12 kJ/mol